Computed electron affinities of radicals (gas phase, 298.15 K, ±0.4 kcal/mol)

radical: anion; electron affinity (kcal/mol)
- COCC#CC[S]: COCC#CC[S-]; 54.9
- N#C[CH]C(O)S: N#C[CH-]C(O)S; 50.6
- N#CCC(O)[S]: N#CCC(O)[S-]; 70.1